Bond lengths and angles, calculated (gas phase, atoms numbered as in the SMILES, hydrogens last)

NC/C(=C/c1ccc(Cl)cc1)C1CC1

{"bond": "N1-C2", "length_angstrom": 1.463}
{"bond": "C2-C3", "length_angstrom": 1.510}
{"bond": "C3=C4", "length_angstrom": 1.344}
{"bond": "C4-C5", "length_angstrom": 1.470}
{"bond": "C5:C6", "length_angstrom": 1.399}
{"bond": "C6:C7", "length_angstrom": 1.388}
{"bond": "C7:C8", "length_angstrom": 1.388}
{"bond": "C8-Cl9", "length_angstrom": 1.732}
{"bond": "C8:C10", "length_angstrom": 1.388}
{"bond": "C10:C11", "length_angstrom": 1.389}
{"bond": "C3-C12", "length_angstrom": 1.491}
{"bond": "C12-C13", "length_angstrom": 1.500}
{"bond": "C13-C14", "length_angstrom": 1.502}
{"bond": "C11:C5", "length_angstrom": 1.398}
{"bond": "C14-C12", "length_angstrom": 1.510}
{"bond": "N1-H15", "length_angstrom": 1.012}
{"bond": "N1-H16", "length_angstrom": 1.012}
{"bond": "C2-H17", "length_angstrom": 1.091}
{"bond": "C2-H18", "length_angstrom": 1.090}
{"bond": "C4-H19", "length_angstrom": 1.086}
{"bond": "C6-H20", "length_angstrom": 1.082}
{"bond": "C7-H21", "length_angstrom": 1.080}
{"bond": "C10-H22", "length_angstrom": 1.080}
{"bond": "C11-H23", "length_angstrom": 1.080}
{"bond": "C12-H24", "length_angstrom": 1.084}
{"bond": "C13-H25", "length_angstrom": 1.080}
{"bond": "C13-H26", "length_angstrom": 1.079}
{"bond": "C14-H27", "length_angstrom": 1.080}
{"bond": "C14-H28", "length_angstrom": 1.079}

{"angle": "N1-C2-C3", "value_degrees": 114.7}
{"angle": "C2-C3-C4", "value_degrees": 119.6}
{"angle": "C2-C3-C12", "value_degrees": 115.3}
{"angle": "C4-C3-C12", "value_degrees": 125.1}
{"angle": "C3-C4-C5", "value_degrees": 128.7}
{"angle": "C4-C5-C6", "value_degrees": 118.9}
{"angle": "C4-C5-C11", "value_degrees": 123.0}
{"angle": "C6-C5-C11", "value_degrees": 118.1}
{"angle": "C5-C6-C7", "value_degrees": 121.5}
{"angle": "C6-C7-C8", "value_degrees": 119.0}
{"angle": "C7-C8-Cl9", "value_degrees": 119.5}
{"angle": "C7-C8-C10", "value_degrees": 120.9}
{"angle": "Cl9-C8-C10", "value_degrees": 119.6}
{"angle": "C8-C10-C11", "value_degrees": 119.3}

NC/C(=C\c1ccc(Cl)cc1)C1CC1

{"bond": "N1-C2", "length_angstrom": 1.470}
{"bond": "C2-C3", "length_angstrom": 1.505}
{"bond": "C3=C4", "length_angstrom": 1.342}
{"bond": "C4-C5", "length_angstrom": 1.470}
{"bond": "C5:C6", "length_angstrom": 1.399}
{"bond": "C6:C7", "length_angstrom": 1.388}
{"bond": "C7:C8", "length_angstrom": 1.388}
{"bond": "C8-Cl9", "length_angstrom": 1.733}
{"bond": "C8:C10", "length_angstrom": 1.388}
{"bond": "C10:C11", "length_angstrom": 1.390}
{"bond": "C3-C12", "length_angstrom": 1.486}
{"bond": "C12-C13", "length_angstrom": 1.497}
{"bond": "C13-C14", "length_angstrom": 1.502}
{"bond": "C11:C5", "length_angstrom": 1.399}
{"bond": "C14-C12", "length_angstrom": 1.517}
{"bond": "N1-H15", "length_angstrom": 1.012}
{"bond": "N1-H16", "length_angstrom": 1.012}
{"bond": "C2-H17", "length_angstrom": 1.089}
{"bond": "C2-H18", "length_angstrom": 1.097}
{"bond": "C4-H19", "length_angstrom": 1.084}
{"bond": "C6-H20", "length_angstrom": 1.082}
{"bond": "C7-H21", "length_angstrom": 1.080}
{"bond": "C10-H22", "length_angstrom": 1.080}
{"bond": "C11-H23", "length_angstrom": 1.082}
{"bond": "C12-H24", "length_angstrom": 1.084}
{"bond": "C13-H25", "length_angstrom": 1.079}
{"bond": "C13-H26", "length_angstrom": 1.079}
{"bond": "C14-H27", "length_angstrom": 1.080}
{"bond": "C14-H28", "length_angstrom": 1.080}

{"angle": "N1-C2-C3", "value_degrees": 110.9}
{"angle": "C2-C3-C4", "value_degrees": 123.8}
{"angle": "C2-C3-C12", "value_degrees": 114.1}
{"angle": "C4-C3-C12", "value_degrees": 122.1}
{"angle": "C3-C4-C5", "value_degrees": 127.1}
{"angle": "C4-C5-C6", "value_degrees": 119.2}
{"angle": "C4-C5-C11", "value_degrees": 122.3}
{"angle": "C6-C5-C11", "value_degrees": 118.4}
{"angle": "C5-C6-C7", "value_degrees": 121.4}
{"angle": "C6-C7-C8", "value_degrees": 119.0}
{"angle": "C7-C8-Cl9", "value_degrees": 119.4}
{"angle": "C7-C8-C10", "value_degrees": 121.0}
{"angle": "Cl9-C8-C10", "value_degrees": 119.5}
{"angle": "C8-C10-C11", "value_degrees": 119.5}

NC/C=C(/C1CC1)C(F)(F)F

{"bond": "N1-C2", "length_angstrom": 1.464}
{"bond": "C2-C3", "length_angstrom": 1.498}
{"bond": "C3=C4", "length_angstrom": 1.336}
{"bond": "C4-C5", "length_angstrom": 1.485}
{"bond": "C5-C6", "length_angstrom": 1.509}
{"bond": "C6-C7", "length_angstrom": 1.503}
{"bond": "C4-C8", "length_angstrom": 1.508}
{"bond": "C8-F9", "length_angstrom": 1.337}
{"bond": "C8-F10", "length_angstrom": 1.343}
{"bond": "C8-F11", "length_angstrom": 1.343}
{"bond": "C7-C5", "length_angstrom": 1.498}
{"bond": "N1-H12", "length_angstrom": 1.011}
{"bond": "N1-H13", "length_angstrom": 1.012}
{"bond": "C2-H14", "length_angstrom": 1.091}
{"bond": "C2-H15", "length_angstrom": 1.090}
{"bond": "C3-H16", "length_angstrom": 1.083}
{"bond": "C5-H17", "length_angstrom": 1.081}
{"bond": "C6-H18", "length_angstrom": 1.080}
{"bond": "C6-H19", "length_angstrom": 1.078}
{"bond": "C7-H20", "length_angstrom": 1.079}
{"bond": "C7-H21", "length_angstrom": 1.079}

{"angle": "N1-C2-C3", "value_degrees": 108.7}
{"angle": "C2-C3-C4", "value_degrees": 127.6}
{"angle": "C3-C4-C5", "value_degrees": 124.0}
{"angle": "C3-C4-C8", "value_degrees": 121.0}
{"angle": "C5-C4-C8", "value_degrees": 115.0}
{"angle": "C4-C5-C6", "value_degrees": 118.8}
{"angle": "C4-C5-C7", "value_degrees": 121.0}
{"angle": "C6-C5-C7", "value_degrees": 60.0}
{"angle": "C5-C6-C7", "value_degrees": 59.6}
{"angle": "C6-C7-C5", "value_degrees": 60.4}
{"angle": "C4-C8-F9", "value_degrees": 111.6}
{"angle": "C4-C8-F10", "value_degrees": 112.3}
{"angle": "C4-C8-F11", "value_degrees": 112.7}
{"angle": "F9-C8-F10", "value_degrees": 106.8}